**Proton affinities (computed, isolated molecules, 298.15 K, ±0.5 kcal/mol)**

CC(=O)Oc1ccc(C(C)=O)[nH]1:

ion formed	atom	proton affinity (kcal/mol)
CC(=O)c1ccc(OC(C)=[OH+])[nH]1	O	193.4

CC(=O)Oc1ccc(C(N)=O)[nH]1:

ion formed	atom	proton affinity (kcal/mol)
CC(=O)Oc1ccc(C(N)=[OH+])[nH]1	O	217.6
CC(=[OH+])Oc1ccc(C(N)=O)[nH]1	O	195.1

CC(=O)Oc1ccc(C)[nH]1:

ion formed	atom	proton affinity (kcal/mol)
CC(=[OH+])Oc1ccc(C)[nH]1	O	199.5

CC(=O)Oc1ccc(C2CC2)[nH]1:

ion formed	atom	proton affinity (kcal/mol)
CC(=[OH+])Oc1ccc(C2CC2)[nH]1	O	200.1

CC(=O)Oc1ccc(CO)[nH]1:

ion formed	atom	proton affinity (kcal/mol)
CC(=[OH+])Oc1ccc(CO)[nH]1	O	199.9

CC(=O)Oc1ccc(Oc2ccccc2)[nH]1:

ion formed	atom	proton affinity (kcal/mol)
CC(=[OH+])Oc1ccc(Oc2ccccc2)[nH]1	O	199.7
CC(=O)Oc1ccc([OH+]c2ccccc2)[nH]1	O	185.1